## Bond lengths and angles, calculated (isolated molecules, atoms numbered as in the SMILES, hydrogens last)

### COc1c(F)nnc([N+](=O)[O-])c1O[C@H]1[C@H](C(=O)O)CSCC[C@H]1Cl

{"bond": "C1-O2", "length_angstrom": 1.436}
{"bond": "O2-C3", "length_angstrom": 1.343}
{"bond": "C3:C4", "length_angstrom": 1.405}
{"bond": "C4-F5", "length_angstrom": 1.329}
{"bond": "C4:N6", "length_angstrom": 1.306}
{"bond": "N6:N7", "length_angstrom": 1.332}
{"bond": "N7:C8", "length_angstrom": 1.309}
{"bond": "C8-N9", "length_angstrom": 1.470}
{"bond": "N9=O10", "length_angstrom": 1.224}
{"bond": "N9-O11", "length_angstrom": 1.214}
{"bond": "C8:C12", "length_angstrom": 1.400}
{"bond": "C12-O13", "length_angstrom": 1.341}
{"bond": "O13-C14", "length_angstrom": 1.447}
{"bond": "C14-C15", "length_angstrom": 1.523}
{"bond": "C15-C16", "length_angstrom": 1.511}
{"bond": "C16=O17", "length_angstrom": 1.203}
{"bond": "C16-O18", "length_angstrom": 1.345}
{"bond": "C15-C19", "length_angstrom": 1.531}
{"bond": "C19-S20", "length_angstrom": 1.807}
{"bond": "S20-C21", "length_angstrom": 1.815}
{"bond": "C21-C22", "length_angstrom": 1.523}
{"bond": "C22-C23", "length_angstrom": 1.528}
{"bond": "C23-Cl24", "length_angstrom": 1.802}
{"bond": "C12:C3", "length_angstrom": 1.391}
{"bond": "C23-C14", "length_angstrom": 1.527}

{"angle": "C1-O2-C3", "value_degrees": 119.3}
{"angle": "O2-C3-C4", "value_degrees": 127.1}
{"angle": "O2-C3-C12", "value_degrees": 118.2}
{"angle": "C4-C3-C12", "value_degrees": 114.7}
{"angle": "C3-C4-F5", "value_degrees": 118.6}
{"angle": "C3-C4-N6", "value_degrees": 126.3}
{"angle": "F5-C4-N6", "value_degrees": 115.1}
{"angle": "C4-N6-N7", "value_degrees": 119.0}
{"angle": "N6-N7-C8", "value_degrees": 118.1}
{"angle": "N7-C8-N9", "value_degrees": 114.6}
{"angle": "N7-C8-C12", "value_degrees": 126.4}
{"angle": "N9-C8-C12", "value_degrees": 119.0}
{"angle": "C8-N9-O10", "value_degrees": 116.1}
{"angle": "C8-N9-O11", "value_degrees": 117.4}

### COc1c(F)nnc([N+](=O)[O-])c1O[C@H]1[C@H](Cl)CCSC[C@@H]1C(=O)O

{"bond": "C1-O2", "length_angstrom": 1.439}
{"bond": "O2-C3", "length_angstrom": 1.354}
{"bond": "C3:C4", "length_angstrom": 1.408}
{"bond": "C4-F5", "length_angstrom": 1.325}
{"bond": "C4:N6", "length_angstrom": 1.303}
{"bond": "N6:N7", "length_angstrom": 1.340}
{"bond": "N7:C8", "length_angstrom": 1.301}
{"bond": "C8-N9", "length_angstrom": 1.472}
{"bond": "N9=O10", "length_angstrom": 1.215}
{"bond": "N9-O11", "length_angstrom": 1.222}
{"bond": "C8:C12", "length_angstrom": 1.410}
{"bond": "C12-O13", "length_angstrom": 1.331}
{"bond": "O13-C14", "length_angstrom": 1.439}
{"bond": "C14-C15", "length_angstrom": 1.538}
{"bond": "C15-Cl16", "length_angstrom": 1.791}
{"bond": "C15-C17", "length_angstrom": 1.524}
{"bond": "C17-C18", "length_angstrom": 1.527}
{"bond": "C18-S19", "length_angstrom": 1.807}
{"bond": "S19-C20", "length_angstrom": 1.801}
{"bond": "C20-C21", "length_angstrom": 1.532}
{"bond": "C21-C22", "length_angstrom": 1.517}
{"bond": "C22=O23", "length_angstrom": 1.206}
{"bond": "C22-O24", "length_angstrom": 1.335}
{"bond": "C12:C3", "length_angstrom": 1.385}
{"bond": "C21-C14", "length_angstrom": 1.529}

{"angle": "C1-O2-C3", "value_degrees": 113.5}
{"angle": "O2-C3-C4", "value_degrees": 121.0}
{"angle": "O2-C3-C12", "value_degrees": 124.0}
{"angle": "C4-C3-C12", "value_degrees": 114.9}
{"angle": "C3-C4-F5", "value_degrees": 116.7}
{"angle": "C3-C4-N6", "value_degrees": 127.6}
{"angle": "F5-C4-N6", "value_degrees": 115.7}
{"angle": "C4-N6-N7", "value_degrees": 117.5}
{"angle": "N6-N7-C8", "value_degrees": 118.3}
{"angle": "N7-C8-N9", "value_degrees": 115.0}
{"angle": "N7-C8-C12", "value_degrees": 127.5}
{"angle": "N9-C8-C12", "value_degrees": 117.5}
{"angle": "C8-N9-O10", "value_degrees": 117.5}
{"angle": "C8-N9-O11", "value_degrees": 115.9}

### COc1c(F)nnc([N+](=O)[O-])c1O[C@H]1[C@@H](Cl)CCSC[C@H]1C(=O)O

{"bond": "C1-O2", "length_angstrom": 1.440}
{"bond": "O2-C3", "length_angstrom": 1.345}
{"bond": "C3:C4", "length_angstrom": 1.411}
{"bond": "C4-F5", "length_angstrom": 1.326}
{"bond": "C4:N6", "length_angstrom": 1.304}
{"bond": "N6:N7", "length_angstrom": 1.338}
{"bond": "N7:C8", "length_angstrom": 1.302}
{"bond": "C8-N9", "length_angstrom": 1.471}
{"bond": "N9=O10", "length_angstrom": 1.218}
{"bond": "N9-O11", "length_angstrom": 1.220}
{"bond": "C8:C12", "length_angstrom": 1.406}
{"bond": "C12-O13", "length_angstrom": 1.339}
{"bond": "O13-C14", "length_angstrom": 1.440}
{"bond": "C14-C15", "length_angstrom": 1.530}
{"bond": "C15-Cl16", "length_angstrom": 1.802}
{"bond": "C15-C17", "length_angstrom": 1.525}
{"bond": "C17-C18", "length_angstrom": 1.528}
{"bond": "C18-S19", "length_angstrom": 1.807}
{"bond": "S19-C20", "length_angstrom": 1.803}
{"bond": "C20-C21", "length_angstrom": 1.532}
{"bond": "C21-C22", "length_angstrom": 1.519}
{"bond": "C22=O23", "length_angstrom": 1.204}
{"bond": "C22-O24", "length_angstrom": 1.344}
{"bond": "C12:C3", "length_angstrom": 1.388}
{"bond": "C21-C14", "length_angstrom": 1.526}

{"angle": "C1-O2-C3", "value_degrees": 115.8}
{"angle": "O2-C3-C4", "value_degrees": 122.4}
{"angle": "O2-C3-C12", "value_degrees": 123.1}
{"angle": "C4-C3-C12", "value_degrees": 114.3}
{"angle": "C3-C4-F5", "value_degrees": 116.9}
{"angle": "C3-C4-N6", "value_degrees": 127.7}
{"angle": "F5-C4-N6", "value_degrees": 115.4}
{"angle": "C4-N6-N7", "value_degrees": 117.8}
{"angle": "N6-N7-C8", "value_degrees": 117.7}
{"angle": "N7-C8-N9", "value_degrees": 115.4}
{"angle": "N7-C8-C12", "value_degrees": 127.9}
{"angle": "N9-C8-C12", "value_degrees": 116.7}
{"angle": "C8-N9-O10", "value_degrees": 116.8}
{"angle": "C8-N9-O11", "value_degrees": 116.7}